Relaxed molecules: calculated positions (Å); atoms in no particular order

atom x y z
C1 0.799 3.161 -0.754
H2 -1.298 -0.181 3.854
H3 1.349 2.936 0.159
C4 -0.563 -0.021 3.045
H5 2.310 -0.873 1.226
C6 0.408 -1.247 0.316
C7 -0.110 0.155 0.551
C8 -0.681 0.774 -0.731
C9 1.365 -3.817 -0.101
F10 1.829 -5.062 -0.307
C11 0.084 -3.505 -0.517
H12 1.303 2.689 -1.600
P13 -0.943 2.598 -0.599
H14 0.813 4.241 -0.890
C15 -0.385 -2.214 -0.302
C16 2.182 -2.891 0.520
H17 -1.545 3.989 -2.492
H18 -2.505 2.513 -2.459
H19 -1.674 1.135 1.697
H20 3.174 -3.177 0.835
H21 -1.386 -1.964 -0.631
C22 -1.146 0.174 1.673
H23 0.740 0.755 0.883
O24 0.618 0.015 3.296
H25 -0.521 -4.258 -0.999
C26 -1.502 2.915 -2.319
H27 -1.914 -0.588 1.513
H28 -0.012 0.567 -1.572
H29 -0.833 2.464 -3.053
H30 -1.648 0.323 -0.970
C31 1.692 -1.605 0.725

Bonds of each atom but hydrogen, with their lengths:
C1: H3 1.089, H12 1.092, P13 1.837, H14 1.089
C4: H2 1.105, C22 1.503, O24 1.208
C6: C7 1.513, C15 1.395, C31 1.394
C7: C6 1.513, C8 1.534, C22 1.527, H23 1.092
C8: C7 1.534, P13 1.847, H28 1.094, H30 1.093
C9: F10 1.345, C11 1.383, C16 1.382
F10: C9 1.345
C11: C9 1.383, C15 1.390, H25 1.080
P13: C1 1.837, C8 1.847, C26 1.836
C15: C6 1.395, C11 1.390, H21 1.083
C16: C9 1.382, H20 1.079, C31 1.391
C22: C4 1.503, C7 1.527, H19 1.097, H27 1.094
O24: C4 1.208
C26: P13 1.836, H17 1.089, H18 1.090, H29 1.091
C31: H5 1.081, C6 1.394, C16 1.391

Double bond: C4=O24
Aromatic bonds: C6:C15, C6:C31, C9:C11, C9:C16, C11:C15, C16:C31

C7 [C@@H]: H23, C22, C6 clockwise seen from C8

SMILES: CP(C)C[C@@H](CC=O)c1ccc(F)cc1

Atoms in the order of the SMILES: C26, P13, C1, C8, C7, C22, C4, O24, C6, C31, C16, C9, F10, C11, C15

---

atom x y z
C1 -0.532 1.001 -1.051
H2 2.489 0.401 -1.468
H3 -0.164 -1.656 -0.071
H4 -1.233 0.240 -1.398
H5 0.949 2.310 -1.989
O6 -0.978 0.437 2.124
H7 0.228 1.210 -3.179
N8 -2.491 -1.593 4.186
C9 0.520 1.321 -2.136
N10 -1.807 -1.679 3.299
C11 -0.629 -0.645 1.725
H12 1.041 1.110 0.435
C13 1.417 0.225 -1.519
H14 1.236 -0.741 -1.992
H15 -1.088 1.821 -0.605
C16 0.294 -0.897 0.566
C17 0.597 0.358 -0.217
H18 1.204 -1.349 0.970
N19 -1.052 -1.874 2.323

Bonds of each atom but hydrogen, with their lengths:
C1: H4 1.091, C9 1.545, H15 1.086, C17 1.544
O6: C11 1.205
N8: N10 1.123
C9: C1 1.545, H5 1.088, H7 1.089, C13 1.545
N10: N8 1.123, N19 1.249
C11: O6 1.205, C16 1.503, N19 1.431
C13: H2 1.088, C9 1.545, H14 1.091, C17 1.544
C16: H3 1.092, C11 1.503, C17 1.510, H18 1.093
C17: C1 1.544, H12 1.090, C13 1.544, C16 1.510
N19: N10 1.249, C11 1.431

Double bonds: O6=C11, N8=N10, N10=N19

SMILES: [N-]=[N+]=NC(=O)CC1CCC1

Atoms in the order of the SMILES: N8, N10, N19, C11, O6, C16, C17, C1, C9, C13

---

atom x y z
H1 -2.621 -3.435 -1.204
H2 2.258 2.680 -1.351
H3 0.585 0.287 2.255
H4 -1.457 3.345 0.328
H5 0.620 2.659 1.759
H6 2.780 1.448 1.933
C7 0.422 -0.424 0.218
H8 0.780 3.145 -2.361
H9 -1.416 3.085 -1.422
C10 1.186 2.793 -1.421
H11 0.686 -0.198 -0.811
H12 -0.444 -4.676 -0.945
C13 0.385 2.520 -0.388
C14 -0.274 -1.532 0.485
C15 -2.020 -3.234 -0.329
H16 -1.591 1.714 -0.309
C17 -0.725 -3.973 -0.177
C18 0.861 0.540 1.240
H19 2.722 1.046 0.156
C20 0.893 2.028 0.919
C21 -0.714 -2.506 -0.527
H22 -0.453 -2.260 -1.547
H23 -2.579 -3.006 0.566
H24 -0.539 -1.757 1.516
H25 -0.412 -4.239 0.823
C26 -1.104 2.679 -0.462
C27 2.172 1.270 1.058

Bonds of each atom but hydrogen, with their lengths:
C7: H11 1.086, C14 1.335, C18 1.472
C10: H2 1.080, H8 1.083, C13 1.335
C13: C10 1.335, C20 1.486, C26 1.499
C14: C7 1.335, C21 1.472, H24 1.088
C15: H1 1.080, C17 1.499, C21 1.508, H23 1.080
C17: H12 1.078, C15 1.499, C21 1.508, H25 1.081
C18: H3 1.082, C7 1.472, C20 1.523, C27 1.512
C20: H5 1.085, C13 1.486, C18 1.523, C27 1.493
C21: C14 1.472, C15 1.508, C17 1.508, H22 1.081
C26: H4 1.092, H9 1.088, C13 1.499, H16 1.092
C27: H6 1.080, C18 1.512, H19 1.080, C20 1.493

Double bonds: C7=C14, C10=C13

C7=C14 E: C18 and C21 on opposite sides

SMILES: C=C(C)[C@@H]1C[C@@H]1/C=C/C1CC1

Atoms in the order of the SMILES: C10, C13, C26, C20, C27, C18, C7, C14, C21, C17, C15